**Enthalpies of isomers (calculated, gas phase, 298.15 K, ±1.4 kJ/mol)**

C16H28N6O2:

isomer: enthalpy above the lowest of these (kJ/mol)
CC(=O)[C@H]1CCN[C@]([C@@H](C)C(N)=O)(N(C)C)[C@H]1[C@@H](C)n1cncn1: 0
CC(=O)[C@H]1CCN[C@]([C@H](C)C(N)=O)(N(C)C)[C@H]1[C@@H](C)n1cncn1: 19
CC(=O)[C@H]1CCN[C@]([C@H](C)C(N)=O)(N(C)C)[C@@H]1[C@H](C)n1cncn1: 29

C5H10O2S3:

CSCSSCCC(=O)O: 0
CSCSSCOC(C)=O: 39
CC(=O)CSSC[S@](C)=O: 124
CSCSC(=O)C[S@](C)=O: 135
C=CCSSCS(C)(=O)=O: 138
CSCC(=S)OC[S@](C)=O: 203

C12H16O:

CCCO/C=C/c1ccc(C)cc1: 0
CCCO/C=C\c1ccc(C)cc1: 1